Conformers (computed, isolated molecules, atoms numbered as in the SMILES, hydrogens last, ±0.4 kJ/mol)

FC(F)(F)Oc1cc(Br)n[nH]1:

conformer,shape,ΔE (kJ/mol)
1,F1-C2-O5-C6 180°; C2-O5-C6-C7 0°,0.0
2,F1-C2-O5-C6 -60°; C2-O5-C6-C7 -179°,7.9

FC(F)(F)Oc1cc([C@H]2CO2)[nH]n1:

conformer,shape,ΔE (kJ/mol)
1,F1-C2-O5-C6 -173°; C2-O5-C6-C7 -38°; C7-C8-C9-C10 120°,0.0
2,F1-C2-O5-C6 -56°; C2-O5-C6-C7 -17°; C7-C8-C9-C10 120°,0.2
3,F1-C2-O5-C6 -58°; C2-O5-C6-C7 171°; C7-C8-C9-C10 120°,0.6
4,F1-C2-O5-C6 -56°; C2-O5-C6-C7 -20°; C7-C8-C9-C10 -48°,9.1
5,F1-C2-O5-C6 -57°; C2-O5-C6-C7 168°; C7-C8-C9-C10 -51°,9.3

FC(F)(F)Oc1cc(CCl)[nH]n1:

conformer,shape,ΔE (kJ/mol)
1,F1-C2-O5-C6 -179°; C2-O5-C6-C7 -2°; C7-C8-C9-Cl10 -142°,0.0
2,F1-C2-O5-C6 -61°; C2-O5-C6-C7 180°; C7-C8-C9-Cl10 -124°,0.6